Bond lengths and angles (calculated, isolated molecules, atoms numbered as in the SMILES, hydrogens last)

CC(=N)C[N+](=O)[O-]:

| bond | length (Å) |
| --- | --- |
| C1-C2 | 1.500 |
| C2=N3 | 1.271 |
| C2-C4 | 1.511 |
| C4-N5 | 1.493 |
| N5=O6 | 1.221 |
| N5-O7 | 1.222 |
| C1-H8 | 1.090 |
| C1-H9 | 1.090 |
| C1-H10 | 1.087 |
| N3-H11 | 1.019 |
| C4-H12 | 1.084 |
| C4-H13 | 1.086 |

| angle | value (degrees) |
| --- | --- |
| C1-C2-N3 | 126.9 |
| C1-C2-C4 | 117.1 |
| N3-C2-C4 | 115.9 |
| C2-C4-N5 | 110.4 |
| C4-N5-O6 | 116.7 |
| C4-N5-O7 | 117.8 |
| O6-N5-O7 | 125.5 |

CC(=N)Cc1cccs1:

| bond | length (Å) |
| --- | --- |
| C1-C2 | 1.502 |
| C2=N3 | 1.274 |
| C2-C4 | 1.511 |
| C4-C5 | 1.499 |
| C5:C6 | 1.367 |
| C6:C7 | 1.423 |
| C7:C8 | 1.364 |
| C8:S9 | 1.714 |
| S9:C5 | 1.722 |
| C1-H10 | 1.091 |
| C1-H11 | 1.090 |
| C1-H12 | 1.087 |
| N3-H13 | 1.020 |
| C4-H14 | 1.089 |
| C4-H15 | 1.092 |
| C6-H16 | 1.080 |
| C7-H17 | 1.079 |
| C8-H18 | 1.077 |

| angle | value (degrees) |
| --- | --- |
| C1-C2-N3 | 125.6 |
| C1-C2-C4 | 116.4 |
| N3-C2-C4 | 118.0 |
| C2-C4-C5 | 112.5 |
| C4-C5-C6 | 128.3 |
| C4-C5-S9 | 121.0 |
| C6-C5-S9 | 110.7 |
| C5-C6-C7 | 113.2 |
| C6-C7-C8 | 112.2 |
| C7-C8-S9 | 111.6 |
| C8-S9-C5 | 92.3 |